Computed deprotonation enthalpies (isolated molecules, 298.15 K, machine-learned potential, ±1.8 kJ/mol)

C=CBCC#N:

ion formed	atom	deprotonation enthalpy (kJ/mol)
C=CB[CH-]C#N	C	1396.1

OCN1CCCO1:

ion formed	atom	deprotonation enthalpy (kJ/mol)
[O-]CN1CCCO1	O	1533.3

C#Cc1ncccc1N:

ion formed	atom	deprotonation enthalpy (kJ/mol)
C#Cc1ncccc1[NH-]	N	1490.0
[C-]#Cc1ncccc1N	C	1527.9